Conformers, calculated (gas phase, atoms numbered as in the SMILES, hydrogens last, ±0.1 kcal/mol)

C#CCCN(C)C(=O)CO:

{"conformer": "1", "shape": "C2-C3-C4-N5 62°; C3-C4-N5-C6 -95°; C4-N5-C7-O8 3°; N5-C7-C9-O10 179°; C7-C9-O10-H21 2°; hydrogen bond O10-H···O8 1.95 Å", "delta_e_kcal_per_mol": 0.00}
{"conformer": "2", "shape": "C2-C3-C4-N5 -58°; C3-C4-N5-C6 -64°; C4-N5-C7-O8 -172°; N5-C7-C9-O10 178°; C7-C9-O10-H21 0°; hydrogen bond O10-H···O8 1.93 Å", "delta_e_kcal_per_mol": 0.47}
{"conformer": "3", "shape": "C2-C3-C4-N5 176°; C3-C4-N5-C6 -86°; C4-N5-C7-O8 5°; N5-C7-C9-O10 -179°; C7-C9-O10-H21 0°; hydrogen bond O10-H···O8 1.94 Å", "delta_e_kcal_per_mol": 0.77}
{"conformer": "4", "shape": "C2-C3-C4-N5 179°; C3-C4-N5-C6 -77°; C4-N5-C7-O8 -173°; N5-C7-C9-O10 -179°; C7-C9-O10-H21 -2°; hydrogen bond O10-H···O8 1.94 Å", "delta_e_kcal_per_mol": 0.96}
{"conformer": "5", "shape": "C2-C3-C4-N5 -53°; C3-C4-N5-C6 -58°; C4-N5-C7-O8 9°; N5-C7-C9-O10 180°; C7-C9-O10-H21 0°; hydrogen bond O10-H···O8 1.94 Å", "delta_e_kcal_per_mol": 1.05}

C#CCCN(C)C(=O)COC:

{"conformer": "1", "shape": "C2-C3-C4-N5 -59°; C3-C4-N5-C6 107°; C4-N5-C7-O8 -4°; N5-C7-C9-O10 -54°; C7-C9-O10-C11 -62°", "delta_e_kcal_per_mol": 0.00}
{"conformer": "2", "shape": "C2-C3-C4-N5 62°; C3-C4-N5-C6 -102°; C4-N5-C7-O8 -1°; N5-C7-C9-O10 -58°; C7-C9-O10-C11 -65°", "delta_e_kcal_per_mol": 0.31}
{"conformer": "3", "shape": "C2-C3-C4-N5 178°; C3-C4-N5-C6 -73°; C4-N5-C7-O8 -180°; N5-C7-C9-O10 -58°; C7-C9-O10-C11 -68°", "delta_e_kcal_per_mol": 0.95}
{"conformer": "4", "shape": "C2-C3-C4-N5 176°; C3-C4-N5-C6 -96°; C4-N5-C7-O8 1°; N5-C7-C9-O10 61°; C7-C9-O10-C11 65°", "delta_e_kcal_per_mol": 1.03}
{"conformer": "5", "shape": "C2-C3-C4-N5 180°; C3-C4-N5-C6 74°; C4-N5-C7-O8 179°; N5-C7-C9-O10 59°; C7-C9-O10-C11 179°", "delta_e_kcal_per_mol": 1.33}

C#CCCN(C)C(=O)COC(C)=O:

{"conformer": "1", "shape": "C2-C3-C4-N5 61°; C3-C4-N5-C6 -105°; C4-N5-C7-O8 -4°; N5-C7-C9-O10 -175°; C7-C9-O10-C11 72°", "delta_e_kcal_per_mol": 0.00}
{"conformer": "2", "shape": "C2-C3-C4-N5 -63°; C3-C4-N5-C6 98°; C4-N5-C7-O8 -2°; N5-C7-C9-O10 -179°; C7-C9-O10-C11 -75°", "delta_e_kcal_per_mol": 0.20}
{"conformer": "3", "shape": "C2-C3-C4-N5 179°; C3-C4-N5-C6 82°; C4-N5-C7-O8 168°; N5-C7-C9-O10 164°; C7-C9-O10-C11 -69°", "delta_e_kcal_per_mol": 0.35}
{"conformer": "4", "shape": "C2-C3-C4-N5 -178°; C3-C4-N5-C6 82°; C4-N5-C7-O8 -8°; N5-C7-C9-O10 -174°; C7-C9-O10-C11 71°", "delta_e_kcal_per_mol": 0.62}
{"conformer": "5", "shape": "C2-C3-C4-N5 179°; C3-C4-N5-C6 -76°; C4-N5-C7-O8 -170°; N5-C7-C9-O10 179°; C7-C9-O10-C11 -75°", "delta_e_kcal_per_mol": 1.33}

C#CCCN(C)C(=O)C[Si](C)(C)C:

{"conformer": "1", "shape": "C2-C3-C4-N5 -60°; C3-C4-N5-C6 105°; C4-N5-C7-O8 4°; N5-C7-C9-Si10 -94°; C7-C9-Si10-C11 -57°", "delta_e_kcal_per_mol": 0.00}
{"conformer": "2", "shape": "C2-C3-C4-N5 57°; C3-C4-N5-C6 -109°; C4-N5-C7-O8 -1°; N5-C7-C9-Si10 88°; C7-C9-Si10-C11 161°", "delta_e_kcal_per_mol": 0.07}
{"conformer": "3", "shape": "C2-C3-C4-N5 63°; C3-C4-N5-C6 -100°; C4-N5-C7-O8 3°; N5-C7-C9-Si10 -93°; C7-C9-Si10-C11 -55°", "delta_e_kcal_per_mol": 0.90}
{"conformer": "4", "shape": "C2-C3-C4-N5 -176°; C3-C4-N5-C6 94°; C4-N5-C7-O8 3°; N5-C7-C9-Si10 -99°; C7-C9-Si10-C11 -68°", "delta_e_kcal_per_mol": 1.30}
{"conformer": "5", "shape": "C2-C3-C4-N5 -178°; C3-C4-N5-C6 86°; C4-N5-C7-O8 176°; N5-C7-C9-Si10 -97°; C7-C9-Si10-C11 -63°", "delta_e_kcal_per_mol": 1.36}

C#CCCN(C)C(=O)Cc1ccc(C#N)cc1:

{"conformer": "1", "shape": "C2-C3-C4-N5 -58°; C3-C4-N5-C6 102°; C4-N5-C7-O8 0°; N5-C7-C9-C10 -81°; C7-C9-C10-C11 138°", "delta_e_kcal_per_mol": 0.00}
{"conformer": "2", "shape": "C2-C3-C4-N5 -177°; C3-C4-N5-C6 -70°; C4-N5-C7-O8 -168°; N5-C7-C9-C10 -79°; C7-C9-C10-C11 -52°", "delta_e_kcal_per_mol": 0.04}
{"conformer": "3", "shape": "C2-C3-C4-N5 61°; C3-C4-N5-C6 -106°; C4-N5-C7-O8 -2°; N5-C7-C9-C10 -74°; C7-C9-C10-C11 -46°", "delta_e_kcal_per_mol": 0.36}
{"conformer": "4", "shape": "C2-C3-C4-N5 -60°; C3-C4-N5-C6 -68°; C4-N5-C7-O8 -175°; N5-C7-C9-C10 74°; C7-C9-C10-C11 43°", "delta_e_kcal_per_mol": 0.63}
{"conformer": "5", "shape": "C2-C3-C4-N5 177°; C3-C4-N5-C6 -85°; C4-N5-C7-O8 4°; N5-C7-C9-C10 78°; C7-C9-C10-C11 -133°", "delta_e_kcal_per_mol": 0.99}

C#CCCN(C)C(C)=O:

{"conformer": "1", "shape": "C2-C3-C4-N5 63°; C3-C4-N5-C6 -94°; C4-N5-C7-C8 -177°", "delta_e_kcal_per_mol": 0.00}
{"conformer": "2", "shape": "C2-C3-C4-N5 59°; C3-C4-N5-C6 64°; C4-N5-C7-C8 -11°", "delta_e_kcal_per_mol": 0.61}
{"conformer": "3", "shape": "C2-C3-C4-N5 176°; C3-C4-N5-C6 -86°; C4-N5-C7-C8 -176°", "delta_e_kcal_per_mol": 0.71}
{"conformer": "4", "shape": "C2-C3-C4-N5 179°; C3-C4-N5-C6 -78°; C4-N5-C7-C8 8°", "delta_e_kcal_per_mol": 0.92}